Calculated forces (eV/Å, ±0.009) and positions (Å), distorted molecules. Atoms in the order of the SMILES, hydrogens last

Fc1ccc(/C=C\OCc2ccc(F)cc2)cc1

Energy above the relaxed shape: 0.291 eV

30
forces, positions
F 0.043 -0.026 0.000 -4.677 -2.267 2.546
C 0.260 -0.058 -0.112 -3.553 -2.200 1.811
C 1.579 -0.614 -0.436 -2.565 -3.144 2.014
C -5.158 4.646 -0.822 -1.347 -3.123 1.259
C 0.612 -1.328 0.733 -1.232 -2.060 0.288
C -0.010 0.170 -0.125 0.021 -2.042 -0.465
C 0.031 -0.040 0.006 0.476 -1.120 -1.322
O -0.007 0.017 -0.006 -0.233 -0.021 -1.695
C 0.006 -0.012 -0.004 0.568 1.036 -2.202
C -0.028 -0.006 0.021 1.382 1.714 -1.130
C 0.013 0.014 0.011 2.567 2.363 -1.461
C 0.014 0.008 -0.006 3.306 3.038 -0.495
C 0.026 0.011 -0.020 2.838 3.037 0.806
F -0.001 -0.007 0.002 3.547 3.682 1.748
C -0.038 -0.005 0.037 1.673 2.391 1.173
C 0.035 0.002 -0.038 0.942 1.729 0.193
C 0.014 -0.254 0.213 -2.265 -1.128 0.110
C 0.000 0.013 -0.015 -3.426 -1.195 0.871
H -0.146 0.020 0.075 -2.704 -3.919 2.754
H 2.728 -2.550 0.518 -0.628 -3.797 1.395
H 0.007 0.008 -0.007 0.688 -2.878 -0.301
H 0.015 0.010 -0.007 1.450 -1.224 -1.787
H -0.009 0.006 -0.007 -0.136 1.735 -2.651
H 0.000 0.001 0.003 1.224 0.660 -2.993
H -0.002 -0.003 0.002 2.924 2.345 -2.483
H -0.018 -0.010 0.008 4.228 3.547 -0.735
H 0.010 -0.002 -0.021 1.350 2.410 2.204
H -0.009 -0.005 0.010 0.032 1.209 0.458
H 0.040 -0.013 -0.010 -2.163 -0.356 -0.634
H -0.007 0.006 0.000 -4.226 -0.483 0.738

Bond to hydrogen, length, relaxed length, force on H away from its neighbour:
C3–H19 1.081 1.081 0.056
C4–H20 0.995 1.081 3.770
C6–H21 1.082 1.082 -0.003
C7–H22 1.084 1.084 0.016
C9–H23 1.089 1.089 0.013
C9–H24 1.094 1.094 -0.003
C11–H25 1.083 1.083 -0.002
C12–H26 1.080 1.080 -0.022
C15–H27 1.081 1.081 -0.023
C16–H28 1.081 1.081 0.012
C17–H29 1.077 1.077 0.001
C18–H30 1.079 1.079 0.009

C=C(C)COC(=O)CCCl

Energy above the relaxed shape: 4.103 eV

21
forces, positions
C -2.196 0.677 -1.618 -2.285 -0.499 2.407
C 2.473 -0.018 5.731 -2.054 -0.238 1.024
C -3.305 3.834 5.021 -2.741 -0.889 -0.104
C -6.588 1.331 -2.678 -0.765 0.657 0.828
O 4.958 -3.383 -3.181 0.029 -0.013 0.020
C -6.545 -0.102 4.572 1.250 0.669 -0.434
O 1.927 3.004 -0.509 1.232 1.791 -0.095
C 2.301 -5.464 -5.596 2.187 -0.154 -1.001
C 4.136 -6.759 8.469 3.315 0.664 -1.663
Cl -0.825 0.520 -0.104 4.549 -0.464 -2.397
H -0.241 -1.256 -1.681 -1.865 0.143 3.265
H 2.029 1.006 -0.615 -3.255 -1.088 2.711
H -1.416 -0.353 0.214 -3.441 -1.546 0.337
H -0.982 0.755 -1.345 -3.148 -0.106 -0.663
H 5.179 -4.321 -4.514 -2.163 -1.454 -0.574
H 0.839 0.872 1.445 -0.395 0.948 1.753
H 1.094 -0.027 1.764 -1.256 1.466 0.145
H 0.280 0.687 1.940 1.698 -0.641 -1.968
H -0.542 2.825 -0.657 2.503 -1.176 -0.461
H -0.449 0.673 -1.777 3.872 0.980 -0.719
H -2.128 5.497 -4.884 3.049 1.339 -2.256

Bond to hydrogen, length, relaxed length, force on H away from its neighbour:
C1–H11 1.151 1.081 -2.042
C1–H12 1.175 1.082 -2.339
C3–H13 1.056 1.087 1.247
C3–H14 1.045 1.092 1.668
C3–H15 0.935 1.089 8.082
C4–H16 1.038 1.089 1.831
C4–H17 1.167 1.091 -1.511
C8–H18 1.188 1.089 -1.976
C8–H19 1.198 1.090 -2.848
C9–H20 1.141 1.084 -1.503
C9–H21 0.937 1.085 7.655

C[C@@H](F)C(C)(C)C

Energy above the relaxed shape: 11.786 eV

20
forces, positions
C -1.970 -11.925 -22.740 -0.981 1.691 -0.455
C -1.822 8.363 8.102 -1.132 0.004 -0.554
F -1.436 -1.704 -3.834 -1.341 -0.305 -1.755
C 1.128 2.469 4.412 0.157 -0.377 -0.064
C 2.075 -14.971 -0.948 1.200 0.208 -0.880
C 5.251 -1.641 10.193 0.017 -1.749 0.035
C -6.758 3.487 -0.944 0.573 0.066 1.519
H 2.880 -0.300 1.846 -2.177 1.907 -1.105
H -0.730 -1.173 3.012 -0.409 2.141 -1.443
H -2.283 11.730 16.500 -1.110 2.189 0.187
H 1.570 -0.444 -3.225 -1.965 -0.145 0.387
H -2.720 2.205 -1.185 2.363 -0.572 -0.372
H 3.583 10.357 -0.166 1.586 1.017 -0.953
H -0.520 1.088 0.732 1.296 -0.361 -1.862
H -0.986 1.023 0.582 -0.686 -2.166 0.740
H -1.143 0.450 -1.561 0.954 -2.189 0.616
H -1.261 -5.877 -9.217 -0.130 -2.304 -0.662
H 1.037 -0.513 0.460 1.326 -0.551 1.905
H 0.438 -2.811 0.235 0.662 1.258 1.542
H 3.670 0.188 -2.255 -0.669 -0.086 2.335

Bond to hydrogen, length, relaxed length, force on H away from its neighbour:
C1–H8 1.378 1.088 -3.417
C1–H9 1.227 1.087 -3.195
C1–H10 0.823 1.089 20.335
C2–H11 1.266 1.095 -3.379
C5–H12 1.490 1.090 -3.682
C5–H13 0.899 1.090 10.868
C5–H14 1.139 1.089 -1.218
C6–H15 1.079 1.091 0.627
C6–H16 1.187 1.091 -1.833
C6–H17 0.903 1.088 10.932
C7–H18 1.047 1.090 1.217
C7–H19 1.196 1.089 -2.766
C7–H20 1.494 1.091 -4.302

C=CC(C=C)OC/C=C/CC(=O)O

Energy above the relaxed shape: 0.259 eV

27
forces, positions
C -0.015 0.006 0.009 -2.929 -2.607 0.672
C 0.038 -0.012 -0.017 -2.659 -1.359 0.300
C -0.010 -0.020 -0.001 -1.338 -0.895 -0.239
C -0.006 -0.050 0.021 -1.503 -0.343 -1.629
C 0.008 0.054 -0.023 -1.238 0.920 -1.955
O -0.027 0.018 -0.007 -0.436 -1.990 -0.224
C 0.003 -0.007 0.007 0.899 -1.634 -0.552
C -0.062 -0.073 -0.137 1.514 -0.725 0.465
C 0.249 -0.115 1.008 1.976 0.490 0.169
C -0.410 2.785 -5.621 2.595 1.379 1.254
C 0.277 -0.616 0.590 1.763 2.663 1.380
O -0.146 0.236 0.064 1.395 3.095 2.438
O 0.189 -0.283 0.016 1.479 3.274 0.207
H -0.005 -0.004 0.002 -3.908 -2.869 1.046
H 0.005 -0.004 -0.003 -2.178 -3.379 0.614
H -0.013 0.010 0.006 -3.418 -0.588 0.359
H 0.009 0.012 0.008 -0.959 -0.091 0.404
H 0.002 -0.001 -0.001 -1.866 -1.046 -2.371
H -0.002 -0.006 -0.001 -0.864 1.620 -1.218
H 0.001 -0.004 0.008 -1.387 1.288 -2.960
H 0.000 -0.001 -0.009 1.435 -2.581 -0.594
H -0.001 -0.008 0.006 0.945 -1.166 -1.540
H -0.006 -0.013 -0.008 1.558 -1.092 1.486
H 0.108 0.168 0.137 1.899 0.855 -0.849
H 0.323 -1.605 3.265 2.696 0.936 2.144
H -0.546 -0.420 0.638 3.572 1.742 0.835
H 0.036 -0.048 0.046 0.969 4.063 0.433

Bond to hydrogen, length, relaxed length, force on H away from its neighbour:
C1–H14 1.080 1.080 0.006
C1–H15 1.079 1.079 0.007
C2–H16 1.084 1.084 0.017
C3–H17 1.097 1.097 0.017
C4–H18 1.085 1.085 0.001
C5–H19 1.083 1.083 -0.005
C5–H20 1.081 1.081 -0.009
C7–H21 1.089 1.089 0.001
C7–H22 1.094 1.094 -0.009
C8–H23 1.086 1.086 -0.003
C9–H24 1.084 1.084 -0.080
C10–H25 0.999 1.087 3.652
C10–H26 1.123 1.092 -0.849
O13–H27 0.966 0.966 -0.047

O=CCCC(=O)[C@@H]1CO1

Energy above the relaxed shape: 1.014 eV

17
forces, positions
O 0.045 -0.024 -0.042 -0.311 -0.973 -1.887
C -0.044 -0.050 -0.009 0.695 -0.360 -2.157
C -0.293 0.076 -0.075 1.249 0.747 -1.306
C -3.488 0.632 -0.909 0.422 0.965 -0.056
C -0.349 -0.018 -0.027 0.550 -0.205 0.892
O 0.007 0.082 -0.059 1.552 -0.884 0.950
C -0.033 0.044 0.007 -0.602 -0.512 1.791
C -0.012 -0.006 0.077 -1.926 -0.729 1.195
O -0.017 -0.080 0.044 -1.627 0.476 1.896
H 0.000 0.011 0.000 1.264 -0.598 -3.071
H -0.003 -0.020 0.028 1.296 1.649 -1.922
H 0.011 -0.006 0.063 2.279 0.486 -1.056
H -0.280 0.066 -0.064 0.770 1.846 0.488
H 4.438 -0.711 0.997 -0.939 1.198 -0.363
H 0.004 -0.001 -0.006 -0.343 -1.026 2.708
H 0.009 0.008 -0.006 -2.611 -1.395 1.702
H 0.005 -0.004 -0.018 -2.035 -0.632 0.123

Bond to hydrogen, length, relaxed length, force on H away from its neighbour:
C2–H10 1.103 1.103 -0.002
C3–H11 1.093 1.093 -0.032
C3–H12 1.092 1.092 0.026
C4–H13 1.092 1.092 -0.068
C4–H14 1.415 1.087 -4.604
C7–H15 1.083 1.083 -0.004
C8–H16 1.082 1.082 -0.013
C8–H17 1.082 1.082 0.017

CC(=O)O/C=C\CCN

Energy above the relaxed shape: 4.199 eV

20
forces, positions
C -1.801 12.527 -6.296 -1.780 -2.197 1.907
C 8.156 -5.321 -2.437 -0.468 -1.979 1.449
O -3.229 4.650 -1.011 0.432 -2.881 1.752
O -5.121 -1.161 3.910 -0.183 -1.097 0.333
C 0.223 6.084 -5.774 0.985 -1.019 -0.195
C 2.387 -3.341 2.200 1.241 -0.048 -1.204
C -3.432 2.095 0.369 0.295 0.887 -1.715
C -3.943 -0.185 -1.694 0.520 2.352 -1.115
N -5.011 0.354 0.240 0.466 2.549 0.308
H -0.289 -3.307 -0.331 -2.007 -1.010 2.278
H -0.520 -0.226 -0.025 -2.394 -2.308 1.027
H -0.549 -7.262 7.278 -1.801 -2.856 2.527
H 4.219 -3.537 2.264 1.740 -1.515 0.136
H -2.113 -0.423 1.021 2.331 0.025 -1.624
H 0.834 -0.522 -0.399 -0.762 0.686 -1.394
H 0.095 0.212 0.329 0.293 0.929 -2.815
H 1.058 -1.501 0.963 -0.201 3.107 -1.640
H 3.569 1.560 -0.521 1.412 2.513 -1.550
H 3.016 1.513 -1.627 -0.551 2.169 0.709
H 2.453 -2.207 1.543 1.007 1.874 0.703

Bond to hydrogen, length, relaxed length, force on H away from its neighbour:
C1–H10 1.264 1.088 -3.150
C1–H11 1.079 1.088 0.340
C1–H12 0.905 1.084 10.286
C5–H13 0.962 1.078 5.913
C6–H14 1.170 1.083 -2.361
C7–H15 1.123 1.091 -0.806
C7–H16 1.101 1.093 -0.321
C8–H17 1.169 1.090 -2.055
C8–H18 1.005 1.091 3.642
N9–H19 1.157 1.012 -3.711
N9–H20 0.951 1.013 3.603